Computed heats of reaction (gas phase, 298.15 K, ±0.04 eV)

reaction	reaction enthalpy (eV)	ΔG (eV)	log10 K
C#CCNC(=O)c1cccc(Cl)c1 + O[N+](=O)[O-] (nitric acid) -> C#CCNC(=O)c1cc(Cl)ccc1[N+](=O)[O-] + O (water)	-1.041	-0.966	16.3
C#CCNC(=O)c1cccc(N(C)C)c1 + [H][H] (hydrogen) -> C=CCNC(=O)c1cccc(N(C)C)c1	-1.823	-1.425	24.1